Reaction energies, computed (gas phase, 298.15 K, ±0.02 to 0.05 eV)

{"reaction": "CS(=O)(=O)c1ccc2cccc(F)c2c1 + O[N+](=O)[O-] → CS(=O)(=O)c1cc([N+](=O)[O-])c2cccc(F)c2c1 + O", "type": "nitration of the aromatic ring with nitric acid", "heat_of_reaction_ev": -1.054, "gibbs_energy_of_reaction_ev": -0.994}
{"reaction": "CCc1ccc(CO)o1 + ClCl → CCc1oc(CO)cc1Cl + Cl", "type": "chlorination of the aromatic ring", "heat_of_reaction_ev": -1.164, "gibbs_energy_of_reaction_ev": -1.149}
{"reaction": "COc1ccc2cc(C(C)(c3cnco3)C(F)(F)F)ccc2c1 + ClCl → COc1cc(Cl)c2cc(C(C)(c3cnco3)C(F)(F)F)ccc2c1 + Cl", "type": "chlorination of the aromatic ring", "heat_of_reaction_ev": -1.263, "gibbs_energy_of_reaction_ev": -1.231}
{"reaction": "CC(=O)NNC(=O)NC1CCC1 + ClCl → CC(=O)NNC(=O)NC1CCC1Cl + Cl", "type": "chlorination of a saturated carbon", "heat_of_reaction_ev": -1.374, "gibbs_energy_of_reaction_ev": -1.321}
{"reaction": "N=C(Cc1ccccc1)OCCC(=O)O + CN → CNC(=O)CCOC(=N)Cc1ccccc1 + O", "type": "condensation of the acid with methylamine", "heat_of_reaction_ev": -0.232, "gibbs_energy_of_reaction_ev": -0.211}
{"reaction": "CC(=O)ON1CCC(C=O)C1 + C → CC + O=CON1CCC(C=O)C1", "type": "exchange of groups with methane", "heat_of_reaction_ev": 0.434, "gibbs_energy_of_reaction_ev": 0.402}
{"reaction": "COc1cc(C2CC2)on1 + ClCl → COc1cc(C2(Cl)CC2)on1 + Cl", "type": "chlorination of a saturated carbon", "heat_of_reaction_ev": -1.117, "gibbs_energy_of_reaction_ev": -1.086}
{"reaction": "C#CCNC(=O)OCBr + ClCl → C#CCNC(=O)OC(Cl)Br + Cl", "type": "chlorination of a saturated carbon", "heat_of_reaction_ev": -1.075, "gibbs_energy_of_reaction_ev": -1.022}
{"reaction": "CC(=O)CC(=O)CC(=O)c1ccccc1 + O[N+](=O)[O-] → CC(=O)CC(=O)CC(=O)c1ccccc1[N+](=O)[O-] + O", "type": "nitration of the aromatic ring with nitric acid", "heat_of_reaction_ev": -1.103, "gibbs_energy_of_reaction_ev": -1.012}
{"reaction": "C[Si](C)(C)C1(Cl)CCOCC1 + ClCl → C[Si](C)(C)C1(Cl)CCOC(Cl)C1 + Cl", "type": "chlorination of a saturated carbon", "heat_of_reaction_ev": -1.365, "gibbs_energy_of_reaction_ev": -1.341}
{"reaction": "CN(C)CC(N)CCl → C=C(N)CN(C)C + Cl", "type": "loss of hydrogen chloride", "heat_of_reaction_ev": 0.333, "gibbs_energy_of_reaction_ev": -0.115}